Enthalpies of isomers (calculated, isolated molecules, 298.15 K)

C15H22N5OPS2 (±1.4 kJ/mol)

isomer: ΔH relative to the lowest isomer listed (kJ/mol)
- CSc1c(SCNN)c([C@H](C)/C=N/O)c2ncncc2c1P(C)C: 10
- CSc1c(SCNN)c([C@H](C)/C=N\O)c2ncncc2c1P(C)C: 0

C13H21N7O4 (±1.4 kJ/mol)

- CO[C@H]1C[C@H](C(=O)OC2CNCNC2)C[C@@H]1NC(=O)c1nn[nH]n1: 15
- CO[C@H]1C[C@H](C(=O)OC2CNCNC2)C[C@H]1NC(=O)c1nn[nH]n1: 14
- CO[C@H]1C[C@@H](C(=O)OC2CNCNC2)C[C@@H]1NC(=O)c1nn[nH]n1: 12
- CO[C@H]1C[C@@H](C(=O)OC2CNCNC2)C[C@H]1NC(=O)c1nn[nH]n1: 0

C6H10F3NOSi (±0.9 kJ/mol)

- C=C[C@H]([SiH3])N/C=C/OC(F)(F)F: 11
- C=C[C@H]([SiH3])N/C=C\OC(F)(F)F: 0

C10H11N3O2 (±1 kJ/mol)

- CC(=O)N[C@H]1C(=O)N[C@@H]1c1ccncc1: 2
- CC(=O)N[C@H]1C(=O)N[C@H]1c1ccncc1: 0

C7H3F3N6O2 (±3 kJ/mol)

- FC(F)(F)O/C(=C\c1nccnn1)c1nnon1: 206
- Nc1ncnc2nc(C(F)(F)F)c([N+](=O)[O-])nc12: 30
- O=C(c1nnco1)N(c1cncnn1)C(F)(F)F: 0

C6H7NO5 (±0.9 kJ/mol)

- O=C(O)C[C@H]1C(=O)NC(=O)[C@H]1O: 4
- O=C(O)C[C@H]1C(=O)NC(=O)[C@@H]1O: 0